**Isomers, computed (gas phase, 298.15 K)**

**C15H26S (±0.3 kcal/mol)**

| isomer | ΔH relative to the lowest isomer listed (kcal/mol) |
| --- | --- |
| C1CCC[C@@H]2S[C@@H]3CCCC[C@H]3C[C@H]2CC1 | 0.0 |
| C1CCC[C@@H]2S[C@@H]3CCCC[C@H]3C[C@@H]2CC1 | 0.9 |
| C1CCC[C@@H]2S[C@@H]3CCCC[C@@H]3C[C@H]2CC1 | 1.8 |
| C1CCC[C@@H]2S[C@@H]3CCCC[C@@H]3C[C@@H]2CC1 | 4.6 |

**C5H8ClNO2 (±0.19 kcal/mol)**

| isomer | ΔH relative to the lowest isomer listed (kcal/mol) |
| --- | --- |
| O=[N+]([O-])[C@@H]1CC[C@@H](Cl)C1 | 0.0 |
| O=[N+]([O-])[C@@H]1CC[C@H](Cl)C1 | 1.6 |

**C15H10N6O2S (±1 kcal/mol)**

| isomer | ΔH relative to the lowest isomer listed (kcal/mol) |
| --- | --- |
| CSc1cncnc1OC(=O)c1nc2cc3ccncc3nc2[nH]1 | 0.0 |
| C#C[C@@H](OC#N)[C@@H](c1ncns1)[C@H](O)c1cccc2ncnnc12 | 98.9 |

**C14H23N3O6S (±0.3 kcal/mol)**

| isomer | ΔH relative to the lowest isomer listed (kcal/mol) |
| --- | --- |
| CCO[C@@]1([N+](=O)[O-])CC[C@H]2OCN[C@@]2(/C(=N\O/C=C\SC)OC)C1 | 0.0 |
| CCO[C@@]1([N+](=O)[O-])CC[C@@H]2OCN[C@]2(/C(=N\O/C=C/SC)OC)C1 | 2.5 |
| CCO[C@@]1([N+](=O)[O-])CC[C@@H]2OCN[C@@]2(/C(=N\O/C=C\SC)OC)C1 | 7.9 |
| CCO[C@@]1([N+](=O)[O-])CC[C@@H]2OCN[C@@]2(/C(=N/O/C=C\SC)OC)C1 | 10.7 |

**C5H4F3N3O2 (±0.2 kcal/mol)**

| isomer | ΔH relative to the lowest isomer listed (kcal/mol) |
| --- | --- |
| O/N=C\Cc1noc(C(F)(F)F)n1 | 0.0 |
| O/N=C/Cc1noc(C(F)(F)F)n1 | 0.3 |

**C6H6BrNO2 (±0.2 kcal/mol)**

| isomer | ΔH relative to the lowest isomer listed (kcal/mol) |
| --- | --- |
| C#CCCC(=O)O/N=C\Br | 0.0 |
| C#CCCC(=O)O/N=C/Br | 2.6 |

**C10H12FN (±0.5 kcal/mol)**

| isomer | ΔH relative to the lowest isomer listed (kcal/mol) |
| --- | --- |
| F[C@@H]1CCN(c2ccccc2)C1 | 0.0 |
| C=Cc1ncccc1C(C)(C)F | 5.9 |
| C=CC[C@@H](N)c1ccc(F)cc1 | 9.6 |
| FCNc1cccc(C2CC2)c1 | 14.2 |
| NC[C@@H]1C[C@H]1c1ccc(F)cc1 | 16.5 |
| F[C@@H](CC1CC1)c1ccncc1 | 18.5 |

**C8H11ClO2 (±0.2 kcal/mol)**

| isomer | ΔH relative to the lowest isomer listed (kcal/mol) |
| --- | --- |
| C=C[C@@H](CCl)O/C=C/[C@H]1CO1 | 0.0 |
| C=C[C@@H](CCl)O/C=C\[C@@H]1CO1 | 0.4 |
| C=C[C@@H](CCl)O/C=C\[C@H]1CO1 | 0.5 |
| C=C[C@@H](CCl)O/C=C/[C@@H]1CO1 | 0.8 |